## Electron affinities of radicals, computed (isolated molecules, 298.15 K, machine-learned potential, ±1.8 kJ/mol)

{"radical": "[O]C(CO)=NO", "anion": "[O-]C(CO)=NO", "electron_affinity_kj_per_mol": 285.1}